## Computed bond lengths and angles (gas phase, atoms numbered as in the SMILES, hydrogens last)

### Cl[C@H]1C[C@@H]1Cl

bond	length (Å)
Cl1-C2	1.749
C2-C3	1.500
C3-C4	1.500
C4-Cl5	1.749
C4-C2	1.488

angle	value (degrees)
Cl1-C2-C3	119.2
Cl1-C2-C4	118.3
C3-C2-C4	60.3
C2-C3-C4	59.5
C3-C4-Cl5	119.2
C3-C4-C2	60.3
Cl5-C4-C2	118.5

### ClC[C@H]1C[C@H]1Oc1ccccc1

bond	length (Å)
Cl1-C2	1.794
C2-C3	1.493
C3-C4	1.509
C4-C5	1.486
C5-O6	1.396
O6-C7	1.369
C7:C8	1.394
C8:C9	1.385
C9:C10	1.394
C10:C11	1.387
C11:C12	1.395
C5-C3	1.509
C12:C7	1.391

angle	value (degrees)
Cl1-C2-C3	110.9
C2-C3-C4	118.9
C2-C3-C5	119.1
C4-C3-C5	59.0
C3-C4-C5	60.5
C4-C5-O6	115.3
C4-C5-C3	60.5
O6-C5-C3	119.1
C5-O6-C7	116.6
O6-C7-C8	115.6
O6-C7-C12	124.0
C8-C7-C12	120.4
C7-C8-C9	119.7
C8-C9-C10	120.5

### ClC[C@H]1C[C@@H]1Oc1ccccc1

bond	length (Å)
Cl1-C2	1.794
C2-C3	1.493
C3-C4	1.515
C4-C5	1.488
C5-O6	1.393
O6-C7	1.370
C7:C8	1.394
C8:C9	1.385
C9:C10	1.394
C10:C11	1.387
C11:C12	1.395
C5-C3	1.499
C12:C7	1.389

angle	value (degrees)
Cl1-C2-C3	112.4
C2-C3-C4	116.9
C2-C3-C5	120.0
C4-C3-C5	59.1
C3-C4-C5	59.9
C4-C5-O6	114.0
C4-C5-C3	61.0
O6-C5-C3	118.7
C5-O6-C7	117.4
O6-C7-C8	115.4
O6-C7-C12	124.1
C8-C7-C12	120.6
C7-C8-C9	119.7
C8-C9-C10	120.4

### ClC[C@H]1C[C@@H]1c1ccc(Cl)cc1

bond	length (Å)
Cl1-C2	1.795
C2-C3	1.491
C3-C4	1.507
C4-C5	1.504
C5-C6	1.489
C6:C7	1.393
C7:C8	1.390
C8:C9	1.388
C9-Cl10	1.732
C9:C11	1.389
C11:C12	1.389
C5-C3	1.499
C12:C6	1.395

angle	value (degrees)
Cl1-C2-C3	110.9
C2-C3-C4	118.8
C2-C3-C5	119.0
C4-C3-C5	60.0
C3-C4-C5	59.7
C4-C5-C6	120.7
C4-C5-C3	60.3
C6-C5-C3	119.9
C5-C6-C7	121.1
C5-C6-C12	120.1
C7-C6-C12	118.8
C6-C7-C8	121.0
C7-C8-C9	119.0
C8-C9-Cl10	119.4

### ClC[C@H]1C[C@H]1c1ccco1

bond	length (Å)
Cl1-C2	1.792
C2-C3	1.492
C3-C4	1.503
C4-C5	1.502
C5-C6	1.466
C6:C7	1.359
C7:C8	1.433
C8:C9	1.354
C9:O10	1.359
C5-C3	1.515
O10:C6	1.363

angle	value (degrees)
Cl1-C2-C3	111.1
C2-C3-C4	118.5
C2-C3-C5	120.3
C4-C3-C5	59.7
C3-C4-C5	60.5
C4-C5-C6	119.3
C4-C5-C3	59.8
C6-C5-C3	120.5
C5-C6-C7	134.0
C5-C6-O10	116.1
C7-C6-O10	109.9
C6-C7-C8	106.5
C7-C8-C9	105.9
C8-C9-O10	110.7

### ClC[C@H]1C[C@H]1c1cccs1

bond	length (Å)
Cl1-C2	1.794
C2-C3	1.492
C3-C4	1.503
C4-C5	1.506
C5-C6	1.481
C6:C7	1.369
C7:C8	1.421
C8:C9	1.366
C9:S10	1.710
C5-C3	1.510
S10:C6	1.723

angle	value (degrees)
Cl1-C2-C3	111.0
C2-C3-C4	118.3
C2-C3-C5	120.5
C4-C3-C5	60.0
C3-C4-C5	60.2
C4-C5-C6	120.0
C4-C5-C3	59.8
C6-C5-C3	120.8
C5-C6-C7	128.4
C5-C6-S10	120.9
C7-C6-S10	110.6
C6-C7-C8	113.0
C7-C8-C9	112.5
C8-C9-S10	111.5